Distorted molecules, calculated positions (Å) and forces (eV/Å, ±0.009). Atoms in the order of the SMILES, hydrogens last

**C[S@@](=O)C=C=CCc1ccc(N)cc1**

Energy above the relaxed shape: 0.518 eV

atom x y z Fx Fy Fz
C1 0.535 1.097 -2.415 0.459 -0.353 1.392
S2 -1.190 1.434 -2.487 -1.240 0.396 0.307
O3 -1.603 1.551 -3.905 0.304 -0.029 -0.052
C4 -1.744 -0.186 -1.950 0.002 -0.152 0.539
C5 -2.356 -0.334 -0.786 0.494 0.009 -1.332
C6 -2.927 -0.455 0.379 2.144 -0.007 0.594
C7 -2.089 -0.632 1.679 -0.473 0.548 -1.380
C8 -0.609 -0.504 1.434 -0.357 2.741 1.170
C9 -0.012 0.807 1.685 0.135 -1.903 -1.051
C10 1.348 0.957 1.389 -2.073 0.074 0.655
C11 2.095 -0.100 0.919 1.746 1.246 0.282
N12 3.447 0.122 0.608 1.149 -1.075 -0.102
C13 1.517 -1.303 0.740 0.206 -2.777 -0.872
C14 0.182 -1.535 0.985 0.113 2.190 0.496
H15 0.741 0.249 -3.021 0.340 -0.616 -0.751
H16 0.792 0.830 -1.365 -0.230 0.282 -0.561
H17 1.096 1.969 -2.708 0.044 0.239 -0.242
H18 -1.520 -0.975 -2.680 -0.195 0.180 0.464
H19 -3.966 -0.392 0.455 -1.534 0.082 0.201
H20 -2.348 -1.584 2.074 -0.131 -0.946 0.481
H21 -2.460 0.116 2.377 0.202 0.049 0.099
H22 -0.604 1.673 2.009 0.200 -0.606 -0.050
H23 1.777 1.899 1.574 0.715 0.994 0.052
H24 4.055 -0.715 0.665 -0.912 0.701 -0.184
H25 3.913 0.842 1.136 -0.353 0.217 0.063
H26 2.100 -2.161 0.374 -0.043 0.546 0.168
H27 -0.258 -2.451 0.826 -0.711 -2.026 -0.387

**C=CCO/C=C/P(C)C**

Energy above the relaxed shape: 7.845 eV

atom x y z Fx Fy Fz
C1 -1.891 3.568 -1.874 5.869 1.464 2.567
C2 -2.240 2.303 -1.830 12.206 3.800 5.339
C3 -1.423 1.340 -1.112 2.841 -5.367 2.041
O4 -0.152 1.796 -0.562 -1.373 2.927 -0.450
C5 0.590 1.042 0.176 4.748 -5.173 -0.461
C6 0.565 -0.494 0.216 0.973 7.361 0.845
P7 1.748 -1.345 1.139 0.840 1.091 4.387
C8 1.982 -2.698 0.139 -3.294 -9.199 4.255
C9 0.797 -2.218 2.739 -2.570 -0.508 -9.405
H10 -2.327 4.377 -2.363 -1.086 0.839 -0.658
H11 -0.680 3.935 -1.280 -4.033 -1.228 -1.995
H12 -3.028 2.126 -2.152 -12.632 -3.923 -5.293
H13 -1.840 0.779 -0.207 -0.568 1.067 -1.191
H14 -0.938 0.409 -1.645 -1.798 1.520 -0.323
H15 1.723 1.523 0.315 -3.269 -1.032 0.181
H16 -0.338 -0.828 -0.055 -3.263 -1.874 -1.059
H17 2.318 -2.411 -0.726 2.567 0.961 -4.908
H18 0.940 -3.396 -0.110 2.414 2.100 0.580
H19 2.618 -3.754 0.779 -1.333 3.618 -2.151
H20 1.402 -2.860 3.156 2.830 -3.208 2.453
H21 -0.116 -2.613 2.109 1.711 -0.095 1.582
H22 0.461 -1.407 3.124 -1.781 4.859 3.662

**CC(=O)CC(=O)/C=C\CF**

Energy above the relaxed shape: 0.369 eV

atom x y z Fx Fy Fz
C1 0.182 -2.160 2.036 0.026 0.010 -0.003
C2 0.943 -0.897 1.746 0.067 -0.044 -0.011
O3 2.139 -0.872 1.565 -0.045 -0.005 0.023
C4 0.111 0.375 1.640 0.159 0.089 -0.148
C5 -0.370 0.512 0.205 -1.366 -0.263 0.216
O6 -1.525 0.271 -0.096 -0.584 -0.227 0.330
C7 0.538 0.901 -0.826 5.759 0.322 3.375
C8 0.324 1.135 -2.074 -1.542 0.343 -2.796
C9 -1.033 1.025 -2.686 -0.054 0.070 -0.287
F10 -0.949 1.430 -4.011 -0.044 0.014 -0.077
H11 -0.209 -2.115 3.054 -0.005 0.001 0.001
H12 -0.676 -2.238 1.368 -0.012 -0.003 -0.004
H13 0.832 -3.022 1.930 -0.005 0.004 -0.001
H14 0.749 1.217 1.902 -0.004 -0.013 -0.006
H15 -0.764 0.328 2.283 -0.017 0.006 -0.045
H16 1.662 1.015 -0.457 -2.398 -0.250 -0.747
H17 1.104 1.427 -2.767 0.061 -0.042 0.189
H18 -1.762 1.655 -2.180 0.007 -0.001 -0.004
H19 -1.401 0.001 -2.666 -0.003 -0.014 -0.005

**Br[C@@H]1C=CCOO1**

Energy above the relaxed shape: 0.941 eV

atom x y z Fx Fy Fz
Br1 -0.450 -0.015 2.899 0.076 -0.069 -0.349
C2 -0.571 -0.721 0.966 -4.243 -1.900 2.891
C3 0.724 -0.737 0.439 3.413 -0.232 -2.137
C4 0.996 -0.045 -0.677 -0.919 0.862 -0.893
C5 -0.155 0.897 -1.184 5.546 2.024 3.296
O6 -0.922 1.281 -0.134 -2.305 -1.426 1.079
O7 -1.579 -0.057 0.297 1.234 0.806 -0.103
H8 -1.065 -1.759 1.225 1.143 1.900 -0.776
H9 1.515 -1.379 0.839 -0.652 0.243 0.283
H10 1.966 -0.024 -1.225 -0.920 -0.243 0.691
H11 -0.572 0.611 -2.033 -2.448 -1.488 -3.519
H12 0.325 1.890 -1.343 0.077 -0.478 -0.463

**CC#C/C=C\c1cccc(-c2ccncc2)c1**

Energy above the relaxed shape: 1.395 eV

atom x y z Fx Fy Fz
C1 2.408 -2.940 -1.498 -1.201 4.445 -0.817
C2 1.114 -2.405 -2.094 -0.532 0.653 -0.488
C3 0.103 -1.890 -2.585 1.700 -0.583 1.088
C4 -1.061 -1.301 -3.152 -0.303 1.451 1.652
C5 -1.845 -0.254 -2.706 3.212 -2.064 1.459
C6 -1.710 0.546 -1.485 2.530 -1.876 -0.119
C7 -2.507 1.631 -1.391 -0.313 1.521 2.141
C8 -2.433 2.463 -0.266 1.085 0.590 0.893
C9 -1.443 2.237 0.711 -1.417 -2.970 -2.588
C10 -0.694 1.027 0.662 1.503 0.369 -0.556
C11 0.322 0.690 1.689 -0.204 0.753 -0.287
C12 0.013 0.930 3.024 2.631 -1.296 0.966
C13 1.037 0.601 3.966 -0.450 -0.047 -0.269
N14 2.250 0.058 3.704 -0.331 0.241 -1.185
C15 2.554 -0.136 2.395 -4.978 2.371 -0.367
C16 1.603 0.239 1.336 1.846 -1.194 1.352
C17 -0.690 0.235 -0.466 -3.665 1.513 -1.837
H18 3.251 -2.532 -2.108 -0.588 -0.403 0.649
H19 2.355 -3.945 -1.580 0.240 -3.201 0.174
H20 2.447 -2.549 -0.465 0.283 -0.549 -0.454
H21 -1.372 -1.745 -4.038 -0.530 -0.711 -1.515
H22 -2.650 -0.073 -3.300 -2.159 0.775 -1.528
H23 -3.224 1.887 -2.104 -0.946 0.009 -1.242
H24 -3.078 3.342 -0.132 0.276 -0.486 -0.322
H25 -1.412 2.791 1.556 0.241 1.863 2.358
H26 -0.954 1.227 3.362 -0.379 0.313 0.068
H27 0.866 0.766 5.024 -0.130 -0.007 -0.072
H28 3.486 -0.457 2.134 2.331 -0.992 -0.408
H29 1.942 0.090 0.286 -0.582 0.262 0.862
H30 -0.153 -0.648 -0.653 0.831 -0.748 0.397

**CC(=O)C[C@@H](C#N)CS(C)(=O)=O**

Energy above the relaxed shape: 1.968 eV

atom x y z Fx Fy Fz
C1 0.350 0.994 2.727 3.065 2.170 2.668
C2 -0.330 0.865 1.510 -2.092 -1.396 -1.538
O3 -1.372 0.260 1.450 -1.522 -0.689 0.003
C4 0.205 1.443 0.284 0.468 0.722 -2.489
C5 -0.435 0.838 -1.091 8.423 1.517 0.232
C6 -0.451 1.921 -2.086 -0.097 -1.842 0.996
N7 -0.465 2.667 -2.953 0.029 1.161 -0.995
C8 0.512 -0.396 -1.649 -2.699 1.965 1.300
S9 0.732 -1.793 -0.570 -7.122 6.387 -0.768
C10 -0.896 -2.339 -0.344 -0.900 -1.850 0.590
O11 1.382 -2.642 -1.357 5.156 -6.787 -4.492
O12 1.166 -1.249 0.605 2.436 1.033 4.946
H13 0.666 2.064 2.852 -0.077 -0.742 -0.070
H14 1.284 0.432 2.712 0.057 -0.051 -0.182
H15 -0.162 0.734 3.628 -0.762 -0.384 0.135
H16 1.302 1.353 0.291 -0.373 0.262 -0.250
H17 -0.081 2.506 0.280 0.372 -0.118 0.158
H18 -1.315 0.541 -0.863 -5.970 -2.075 1.227
H19 1.477 -0.029 -1.863 1.126 0.440 -0.285
H20 0.011 -0.695 -2.533 -0.121 -0.642 -1.007
H21 -1.372 -2.675 -1.287 0.488 0.257 0.517
H22 -1.548 -1.685 0.229 0.331 0.443 -0.200
H23 -0.748 -3.221 0.317 -0.214 0.224 -0.492